**Conformers (calculated, gas phase, atoms numbered as in the SMILES, hydrogens last, ±0.004 eV)**

CP(C)c1nc(/N=C/c2ncccc2Br)n[nH]1:

conformer: shape, energy above the lowest (eV)
- 1: C1-P2-C4-N5 -50°; N5-C6-N7-C8 -1°; N7-C8-C9-N10 178°, 0.000
- 2: C1-P2-C4-N5 -54°; N5-C6-N7-C8 -3°; N7-C8-C9-N10 173°, 0.001
- 3: C1-P2-C4-N5 -46°; N5-C6-N7-C8 8°; N7-C8-C9-N10 16°, 0.045

CP(C)c1nc(NO)c(B(O)O)nc1OC(F)(F)F:

- 1: C1-P2-C4-N5 117°; N5-C6-N7-O8 -133°; C6-N7-O8-H27 -96°; C6-C9-B10-O11 4°; C9-B10-O11-H28 176°; hydrogen bond O8-H···O11 1.93 Å; hydrogen bond O12-H···N13 2.21 Å, 0.000
- 2: C1-P2-C4-N5 15°; N5-C6-N7-O8 -40°; C6-N7-O8-H27 95°; C6-C9-B10-O11 179°; C9-B10-O11-H28 0°; hydrogen bond N7-H···O12 2.07 Å; hydrogen bond O11-H···N13 2.27 Å, 0.015
- 3: C1-P2-C4-N5 65°; N5-C6-N7-O8 -35°; C6-N7-O8-H27 94°; C6-C9-B10-O11 -1°; C9-B10-O11-H28 -179°; hydrogen bond N7-H···O11 2.07 Å; hydrogen bond O12-H···N13 2.26 Å, 0.119
- 4: C1-P2-C4-N5 14°; N5-C6-N7-O8 -107°; C6-N7-O8-H27 -115°; C6-C9-B10-O11 13°; C9-B10-O11-H28 5°, 0.127
- 5: C1-P2-C4-N5 127°; N5-C6-N7-O8 21°; C6-N7-O8-H27 -18°; C6-C9-B10-O11 3°; C9-B10-O11-H28 179°; hydrogen bond N7-H···O11 2.15 Å; hydrogen bond O8-H···N5 1.96 Å, 0.141

CP(C)c1nc(NO)co1:

- 1: C1-P2-C4-N5 18°; N5-C6-N7-O8 -162°; C6-N7-O8-H18 -124°, 0.000
- 2: C1-P2-C4-N5 22°; N5-C6-N7-O8 68°; C6-N7-O8-H18 -111°, 0.079

CP(C)c1nc(Oc2cnn(C(F)(F)F)c2)nc(OC(F)(F)F)n1:

- 1: C1-P2-C4-N5 41°; N5-C6-O7-C8 179°; C6-O7-C8-C9 -176°; N10-N11-C12-F13 70°; N17-C18-O19-C20 -179°, 0.000
- 2: C1-P2-C4-N5 -152°; N5-C6-O7-C8 0°; C6-O7-C8-C9 168°; N10-N11-C12-F13 -180°; N17-C18-O19-C20 179°, 0.021
- 3: C1-P2-C4-N5 146°; N5-C6-O7-C8 -1°; C6-O7-C8-C9 57°; N10-N11-C12-F13 -60°; N17-C18-O19-C20 -178°, 0.032
- 4: C1-P2-C4-N5 -40°; N5-C6-O7-C8 -177°; C6-O7-C8-C9 -47°; N10-N11-C12-F13 58°; N17-C18-O19-C20 1°, 0.046
- 5: C1-P2-C4-N5 147°; N5-C6-O7-C8 -177°; C6-O7-C8-C9 -44°; N10-N11-C12-F13 -58°; N17-C18-O19-C20 2°, 0.048

CP(C)c1nc(P(C)C)c(C(=O)NC=O)c(/C=N/O)c1C#N:

- 1: C1-P2-C4-N5 -115°; N5-C6-P7-C8 -94°; C6-C10-C11-O12 -74°; C10-C11-N13-C14 179°; C11-N13-C14-O15 -177°, 0.000
- 2: C1-P2-C4-N5 -12°; N5-C6-P7-C8 89°; C6-C10-C11-O12 71°; C10-C11-N13-C14 -3°; C11-N13-C14-O15 -4°, 0.037
- 3: C1-P2-C4-N5 113°; N5-C6-P7-C8 17°; C6-C10-C11-O12 130°; C10-C11-N13-C14 176°; C11-N13-C14-O15 -177°, 0.072
- 4: C1-P2-C4-N5 16°; N5-C6-P7-C8 95°; C6-C10-C11-O12 80°; C10-C11-N13-C14 7°; C11-N13-C14-O15 176°, 0.078
- 5: C1-P2-C4-N5 -10°; N5-C6-P7-C8 92°; C6-C10-C11-O12 78°; C10-C11-N13-C14 7°; C11-N13-C14-O15 177°, 0.081

CP(C)c1nc(S)nnc1C(C)(C)C:

- 1: C1-P2-C4-N5 43°; N5-C6-S7-H21 180°; N9-C10-C11-C12 -118°, 0.000
- 2: C1-P2-C4-N5 -49°; N5-C6-S7-H21 180°; N9-C10-C11-C12 118°, 0.000
- 3: C1-P2-C4-N5 -30°; N5-C6-S7-H21 1°; N9-C10-C11-C12 -125°, 0.030